Geometry, calculated (isolated molecules, Å, at the energy minimum)

**NC[C@@H]1[C@@](Cl)(NO)[C@@H](NN)CN(C(F)F)[C@]1(N)C=O, C8H17ClF2N6O2**

Rotational constants (GHz): 0.460, 0.308, 0.249

36
NC[C@@H]1[C@@](Cl)(NO)[C@@H](NN)CN(C(F)F)[C@]1(N)C=O C8H17ClF2N6O2
N 1.419 3.093 -0.340
C 1.558 1.716 -0.836
C 0.495 0.812 -0.200
C 0.874 0.181 1.148
Cl 2.400 -0.832 0.985
N 1.043 1.170 2.172
O 2.194 1.976 1.991
C -0.249 -0.753 1.622
N -1.444 0.049 1.865
N -2.536 -0.672 2.415
C -0.514 -1.807 0.569
N -0.935 -1.178 -0.678
C -1.555 -2.061 -1.568
F -2.733 -2.498 -1.045
F -0.826 -3.207 -1.785
C -0.066 -0.149 -1.290
N -0.797 0.687 -2.207
C 1.036 -0.864 -2.084
O 1.091 -0.828 -3.290
H 2.123 3.683 -0.767
H 0.520 3.463 -0.624
H 2.555 1.362 -0.577
H 1.443 1.670 -1.919
H -0.369 1.430 0.053
H 1.233 0.693 3.047
H 1.878 2.662 1.364
H 0.102 -1.271 2.529
H -1.220 0.803 2.498
H -2.216 -1.415 3.033
H -3.044 -1.100 1.653
H 0.371 -2.433 0.452
H -1.327 -2.453 0.895
H -1.743 -1.603 -2.533
H -1.751 0.806 -1.900
H -0.752 0.335 -3.153
H 1.740 -1.466 -1.495

**NC[C@@H]1[C@@](Cl)(NO)[C@H](NN)CN(C(F)F)[C@@]1(N)C=O, C8H17ClF2N6O2**

Rotational constants (GHz): 0.442, 0.327, 0.222

36
NC[C@@H]1[C@@](Cl)(NO)[C@H](NN)CN(C(F)F)[C@@]1(N)C=O C8H17ClF2N6O2
N 1.499 -0.602 2.730
C 1.768 -1.123 1.394
C 0.826 -0.597 0.297
C 0.829 0.925 0.073
Cl 0.145 1.854 1.499
N 2.136 1.418 -0.258
O 2.961 1.524 0.905
C -0.063 1.249 -1.129
N -0.045 2.683 -1.391
N -0.563 3.066 -2.660
C -1.447 0.667 -0.915
N -1.370 -0.791 -0.813
C -2.698 -1.320 -0.803
F -2.645 -2.672 -0.773
F -3.318 -0.973 -1.955
C -0.584 -1.248 0.364
N -1.276 -1.065 1.616
C -0.300 -2.739 0.100
O -0.394 -3.591 0.943
H 1.966 -1.179 3.416
H 1.867 0.336 2.816
H 1.646 -2.205 1.439
H 2.792 -0.942 1.060
H 1.255 -0.958 -0.645
H 2.004 2.374 -0.577
H 3.768 1.084 0.629
H 0.394 0.760 -1.993
H -0.579 3.173 -0.686
H -1.334 2.470 -2.945
H 0.176 2.955 -3.340
H -1.900 1.110 -0.020
H -2.071 0.905 -1.772
H -3.315 -0.988 0.033
H -0.666 -0.622 2.294
H -1.502 -1.979 1.994
H 0.040 -2.958 -0.925

**NC[C@@H]1[C@H](F)c2cnncc2SC[C@@]1(C=O)OC(F)(F)F, C11H11F4N3O2S**

Rotational constants (GHz): 0.490, 0.215, 0.177

32
NC[C@@H]1[C@H](F)c2cnncc2SC[C@@]1(C=O)OC(F)(F)F C11H11F4N3O2S
N 1.057 -2.904 -0.817
C 1.373 -1.901 0.197
C 0.397 -0.731 0.043
C 0.644 -0.025 -1.283
F 1.645 0.952 -1.108
C -0.540 0.599 -1.968
C -0.517 0.632 -3.370
N -1.486 1.089 -4.147
N -2.598 1.560 -3.569
C -2.684 1.576 -2.250
C -1.683 1.115 -1.377
S -2.039 1.219 0.335
C -0.389 1.478 1.016
C 0.407 0.203 1.270
C 1.853 0.568 1.657
O 2.510 -0.098 2.411
O -0.162 -0.629 2.294
C -0.543 -0.096 3.467
F -0.590 -1.060 4.364
F 0.273 0.865 3.907
F -1.765 0.452 3.394
H 1.804 -3.581 -0.887
H 0.225 -3.416 -0.555
H 1.336 -2.272 1.222
H 2.390 -1.549 0.019
H -0.617 -1.141 0.016
H 1.063 -0.764 -1.965
H 0.347 0.246 -3.897
H -3.602 1.988 -1.850
H -0.532 2.042 1.936
H 0.168 2.110 0.327
H 2.255 1.469 1.171

**NC[C@@H]1[C@@H](OC(=O)C=O)C[C@@H]1S(N)(=O)=O, C7H12N2O5S**

Rotational constants (GHz): 1.130, 0.295, 0.267

27
NC[C@@H]1[C@@H](OC(=O)C=O)C[C@@H]1S(N)(=O)=O C7H12N2O5S
N -2.005 -0.378 -1.532
C -2.161 -0.092 -0.100
C -0.871 -0.183 0.696
C 0.374 0.578 0.249
O 0.469 1.882 0.834
C 1.552 2.565 0.482
O 2.425 2.178 -0.253
C 1.612 3.950 1.115
O 0.763 4.388 1.842
C 1.261 -0.528 0.837
C 0.022 -1.454 0.832
S 0.022 -2.658 -0.475
N 0.450 -1.916 -1.855
O 1.059 -3.587 -0.169
O -1.336 -3.082 -0.629
H -2.597 0.234 -2.075
H -2.306 -1.327 -1.716
H -2.903 -0.745 0.362
H -2.521 0.932 0.011
H -1.091 0.129 1.720
H 0.464 0.668 -0.831
H 2.518 4.505 0.830
H 1.559 -0.289 1.856
H 2.133 -0.837 0.268
H -0.146 -2.057 1.723
H -0.182 -1.156 -2.099
H 1.436 -1.719 -1.923

**NC[C@@H]1[C@@H](OC(=O)C=O)C[C@H]1S(N)(=O)=O, C7H12N2O5S**

Rotational constants (GHz): 0.892, 0.291, 0.259

27
NC[C@@H]1[C@@H](OC(=O)C=O)C[C@H]1S(N)(=O)=O C7H12N2O5S
N 1.857 1.856 1.175
C 0.421 2.042 0.965
C -0.182 0.843 0.265
C 0.110 -0.573 0.765
O -0.918 -1.101 1.610
C -0.722 -2.353 2.000
O 0.215 -3.051 1.702
C -1.829 -2.876 2.907
O -2.746 -2.208 3.297
C 0.184 -1.072 -0.684
C 0.436 0.395 -1.081
S -0.382 1.028 -2.503
N 0.409 0.297 -3.746
O -1.724 0.534 -2.510
O -0.108 2.431 -2.554
H 2.036 1.383 2.050
H 2.323 2.750 1.233
H 0.277 2.910 0.322
H -0.130 2.229 1.892
H -1.262 0.955 0.150
H 1.071 -0.661 1.268
H -1.687 -3.933 3.176
H 0.943 -1.807 -0.927
H -0.798 -1.394 -1.027
H 1.488 0.661 -1.147
H 0.947 0.961 -4.285
H -0.227 -0.243 -4.313

**NC[C@@H]1[C@H](OC(=O)C=O)C[C@@H]1S(N)(=O)=O, C7H12N2O5S**

Rotational constants (GHz): 1.284, 0.298, 0.284

27
NC[C@@H]1[C@H](OC(=O)C=O)C[C@@H]1S(N)(=O)=O C7H12N2O5S
N -1.004 -1.284 -0.588
C -0.863 0.023 -1.245
C -0.135 1.073 -0.419
C 1.235 0.657 0.170
O 1.799 -0.559 -0.343
C 2.456 -0.444 -1.493
O 2.699 0.577 -2.080
C 2.848 -1.801 -2.063
O 2.302 -2.822 -1.740
C 0.617 0.493 1.556
C -0.565 1.348 1.052
S -2.223 1.035 1.629
N -2.372 -0.558 1.909
O -2.350 1.683 2.896
O -3.077 1.370 0.534
H -0.114 -1.767 -0.572
H -1.632 -1.857 -1.137
H -1.862 0.403 -1.447
H -0.337 -0.049 -2.204
H -0.091 1.976 -1.025
H 1.976 1.449 0.101
H 3.625 -1.746 -2.837
H 1.180 0.854 2.411
H 0.313 -0.540 1.709
H -0.427 2.403 1.289
H -1.999 -1.101 1.125
H -1.998 -0.815 2.810